Electron affinities of radicals, computed (gas phase, 298.15 K, ±1.8 kJ/mol):

{"radical": "C=CC([O])C1CC1", "anion": "C=CC([O-])C1CC1", "electron_affinity_kj_per_mol": 214}